Calculated conformers of FC(F)[C@@H]1CC[C@H]1[C@H]1CO1 (isolated molecules, atoms numbered as in the SMILES, hydrogens last, ±0.1 kcal/mol)

conformer: shape | ΔE (kcal/mol)
1: F1-C2-C4-C5 169°; C6-C7-C8-C9 -29° | 0.00
2: F1-C2-C4-C5 171°; C6-C7-C8-C9 -157° | 1.19
3: F1-C2-C4-C5 169°; C6-C7-C8-C9 -38° | 1.24
4: F1-C2-C4-C5 50°; C6-C7-C8-C9 75° | 1.29
5: F1-C2-C4-C5 -72°; C6-C7-C8-C9 -157° | 2.46